**Bonds broken and formed (calculated, isolated molecules, 298.15 K, bond dissociation enthalpies in kJ/mol, machine-learned potential, ±3 kJ/mol)**

CC(C)c1cccc(C(=O)CCO)c1 + chloromethane, CCl -> isobutane, CC(C)C + O=C(CCO)c1cccc(Cl)c1
Broken: C-C in CC(C)c1cccc(C(=O)CCO)c1 423.6, C-Cl in chloromethane, CCl 349.7
Formed: C-C in isobutane, CC(C)C 369.2, C-Cl in O=C(CCO)c1cccc(Cl)c1 403.4
ΔH = 773.3 - 772.6 = 0.7 kJ/mol